Computed reaction thermochemistry (gas phase, 298.15 K, from a machine-learned potential, ±3 kJ/mol):

reaction: reaction enthalpy (kJ/mol); ΔG (kJ/mol); log10 K
- OCCC(O)Cc1ccccc1 + C (methane) ⇌ CCc1ccccc1 (ethylbenzene) + OCCCO: 33; 21; -3.7
- OOCC(O)CCc1ccccc1 ⇌ OOCC=CCc1ccccc1 + O (water): 52; 3; -0.6
- [N-]=[N+]=CCC(O)CC(=O)O ⇌ [N-]=[N+]=CC=CCC(=O)O + O (water): 37; -13; 2.3
- [N-]=[N+]=NC(=O)CC(O)CC(=O)O ⇌ [N-]=[N+]=NC(=O)C=CCC(=O)O + O (water): 53; 3; -0.5
- [N-]=[N+]=NC(=O)CC(O)CC=O + OO (hydrogen peroxide) ⇌ [N-]=[N+]=NC(=O)CC(O)CC(=O)O + O (water): -371; -365; 64.0
- [N-]=[N+]=NC(=O)CC(O)CCN ⇌ [N-]=[N+]=NC(=O)CC=CCN + O (water): 53; 1; -0.2